Geometry of CP(C)/C=C/[C@H]1C[C@H]1c1ccc(C(F)(F)F)cc1, C14H16F3P, computed (isolated molecules, Å, at the energy minimum)

Rotational constants (GHz): 0.525, 0.176, 0.145

34
CP(C)/C=C/[C@H]1C[C@H]1c1ccc(C(F)(F)F)cc1
H 2.8355 -1.3899 -1.2458
C 0.2900 2.2594 -0.8524
C -0.9786 -2.7321 -0.1369
C -0.9207 -3.1954 1.1754
H -1.8406 -2.9543 -0.7494
H 4.1576 0.1557 0.1828
C 3.1007 0.0630 0.3791
H -3.2114 3.3658 -1.6026
C 0.1832 -2.9160 1.9683
H -1.6890 5.3975 -0.3004
C -0.8052 4.7844 -0.4754
H -0.4355 4.9785 -1.4839
H 0.7143 2.6206 -1.7892
F -2.6080 -4.7965 0.8323
C 1.2343 -2.1687 1.4456
C 0.9049 1.2677 -0.1964
H 0.2255 -3.2813 2.9836
H 2.0980 -1.9578 2.0608
H 0.0244 -1.6113 -1.6606
H -2.5615 1.7400 -1.8240
F -3.0771 -3.1342 2.1113
C -2.0854 -3.9553 1.7336
H 0.4734 0.9086 0.7338
C 2.1373 0.6069 -0.6509
C 0.0709 -1.9854 -0.6465
F -1.7508 -4.6789 2.8065
C 1.1899 -1.6925 0.1386
C 2.3018 -0.8927 -0.4460
H -0.0422 5.0745 0.2452
H 2.8132 0.1918 1.4131
H -1.7884 3.1192 -2.6336
C -2.2936 2.7906 -1.7236
H 2.5694 1.0057 -1.5584
P -1.2362 3.0125 -0.2339